**Calculated enthalpies of isomers (gas phase, 298.15 K)**

**C12H14O (±0.2 kcal/mol)**

isomer: ΔH relative to the lowest isomer listed (kcal/mol)
- c1ccc(C[C@H]2C[C@@H]2[C@H]2CO2)cc1: 0.0
- c1ccc(C[C@H]2C[C@@H]2[C@@H]2CO2)cc1: 0.5
- c1ccc(C[C@H]2C[C@H]2[C@H]2CO2)cc1: 0.7
- c1ccc(C[C@H]2C[C@H]2[C@@H]2CO2)cc1: 1.8

**C4H9N3O2 (±0.4 kcal/mol)**

- CC(=O)CNC(=O)NN: 0.0
- NCNC(=O)N[C@H]1CO1: 9.4

**C6H9ClO2S (±0.2 kcal/mol)**

- C=C(CO/C=C\Cl)[S@](C)=O: 0.0
- C=C(CO/C=C/Cl)[S@](C)=O: 1.4

**C8H10N2O2S (±0.2 kcal/mol)**

- c1ncc(O[C@]23CCSC[C@H]2O3)[nH]1: 0.0
- c1ncc(O[C@]23CCSC[C@@H]2O3)[nH]1: 32.1

**C5H11NOS (±0.4 kcal/mol)**

- CC(C)(CS)C(N)=O: 0.0
- CC(=O)NCCCS: 6.5
- CCNC(=O)CSC: 7.8
- NC[C@H]1C[C@@H](O)CS1: 15.9
- CC(=O)C[C@H](N)CS: 17.0
- CCC(=N)OCSC: 25.8
- NC[C@H]1CO[C@H](S)C1: 28.3
- C/C(=C\CN)[S@](C)=O: 49.5
- C[S@](=O)C/C=C\CN: 49.7
- ON1CCC(S)CC1: 50.4
- C=CN(C)C[S@](C)=O: 57.3
- COC[C@H]1C[N@]1SC: 69.5

**C7H15NO3 (±0.2 kcal/mol)**

- COCC/C(=N\CCO)OC: 0.0
- COCC/C(=N/CCO)OC: 5.0